## Computed heats of reaction (gas phase, 298.15 K, ±0.03 eV)

reaction	type	reaction enthalpy (eV)	Gibbs energy of reaction (eV)
CCCC=NCC#N + hydrogen, [H][H] ⇌ CCCCNCC#N	hydrogenation of the C=N bond	-0.926	-0.531
CCCC=NCC(C)=O + hydrogen, [H][H] ⇌ CCCC=NCC(C)O	hydrogenation of the C=O bond	-0.733	-0.328
CCCC=NCC(C)C + methane, C ⇌ ethane, CC + CCC=NCC(C)C	exchange of groups with methane	0.111	0.072
CCCC=NCC1CC1 + chlorine, ClCl ⇌ CCC(Cl)C=NCC1CC1 + hydrogen chloride, Cl	chlorination of a saturated carbon	-1.291	-1.259
CCCC=NCC=O + hydroxylamine, NO ⇌ CCCC=NCC=NO + water, O	oxime formation	-0.573	-0.496
CCCC=NCCC + chlorine, ClCl ⇌ CCCC=NCC(C)Cl + hydrogen chloride, Cl	chlorination of a saturated carbon	-1.401	-1.343
CCCC=NCS + chlorine, ClCl ⇌ SCN=CCCCCl + hydrogen chloride, Cl	chlorination of a saturated carbon	-1.265	-1.232
CCCC=NCSC + hydrogen, [H][H] ⇌ CCCCNCSC	hydrogenation of the C=N bond	-0.907	-0.526